Relaxed molecules, computed positions (Å). Atoms in no particular order

O1: at (-2.434, -2.569, 1.109)
C2: at (0.348, -2.284, 1.227)
H3: at (-1.476, 4.028, 2.989)
C4: at (0.233, 1.319, -1.344)
N5: at (-1.755, -2.964, 0.173)
H6: at (2.797, -1.814, -3.097)
H7: at (1.142, 1.777, -1.735)
H8: at (-1.228, -0.320, 0.219)
C9: at (-0.724, -0.882, -0.569)
C10: at (-1.595, 2.446, -0.008)
H11: at (1.951, -3.462, 0.535)
H12: at (-2.301, 2.176, -0.784)
C13: at (1.170, -0.826, -2.193)
H14: at (2.070, -2.871, 2.284)
C15: at (-1.136, 3.489, 2.116)
H16: at (-3.080, 3.398, 1.212)
H17: at (1.263, -0.165, -0.184)
C18: at (0.206, 3.148, 1.982)
C19: at (0.641, 2.458, 0.858)
C20: at (0.546, -0.151, -1.009)
C21: at (-2.036, 3.137, 1.117)
H22: at (3.027, -1.318, -1.331)
C23: at (2.395, -1.348, -2.209)
H24: at (-1.411, -0.955, -1.417)
H25: at (1.688, 2.199, 0.757)
C26: at (1.518, -2.906, 1.356)
C27: at (-0.425, -2.285, -0.051)
H28: at (0.914, 3.424, 2.752)
H29: at (0.067, -2.890, -0.807)
H30: at (-0.086, -1.728, 2.049)
O31: at (-2.077, -3.841, -0.612)
H32: at (-0.514, 1.354, -2.141)
C33: at (-0.254, 2.098, -0.152)
H34: at (0.557, -0.875, -3.090)

Bonds of each atom but hydrogen, with their lengths:
O1: N5 1.222
C2: C26 1.331, C27 1.494, H30 1.083
C4: H7 1.090, C20 1.540, H32 1.093, C33 1.505
N5: O1 1.222, C27 1.510, O31 1.220
C9: H8 1.091, C20 1.530, H24 1.094, C27 1.525
C10: H12 1.083, C21 1.392, C33 1.393
C13: C20 1.499, C23 1.332, H34 1.088
C15: H3 1.081, C18 1.391, C21 1.390
C18: C15 1.391, C19 1.389, H28 1.082
C19: C18 1.389, H25 1.083, C33 1.397
C20: C4 1.540, C9 1.530, C13 1.499, H17 1.093
C21: C10 1.392, C15 1.390, H16 1.080
C23: H6 1.080, C13 1.332, H22 1.082
C26: C2 1.331, H11 1.082, H14 1.080
C27: C2 1.494, N5 1.510, C9 1.525, H29 1.086
O31: N5 1.220
C33: C4 1.505, C10 1.393, C19 1.397

Double bonds: C2=C26, N5=O31, C13=C23
Aromatic bonds: C10:C21, C10:C33, C15:C18, C15:C21, C18:C19, C19:C33

SMILES: C=C[C@@H](Cc1ccccc1)C[C@@H](C=C)[N+](=O)[O-]

Atoms in the order of the SMILES: C23, C13, C20, C4, C33, C10, C21, C15, C18, C19, C9, C27, C2, C26, N5, O31, O1

---

C1: at (-0.114, -1.038, 0.359)
H2: at (3.489, 1.170, -0.756)
C3: at (1.380, -0.865, 0.480)
O4: at (-3.060, -0.276, -0.033)
H5: at (-0.440, -1.902, 0.934)
H6: at (1.897, -1.784, 0.198)
H7: at (-3.805, -0.088, 0.544)
C8: at (1.915, 0.241, -0.386)
O9: at (-0.740, 0.126, 0.901)
O10: at (1.291, 0.877, -1.203)
P11: at (-1.944, 0.837, 0.153)
O12: at (-1.459, 0.978, -1.330)
H13: at (-0.405, -1.183, -0.681)
O14: at (-2.390, 2.015, 0.874)
O15: at (3.217, 0.452, -0.169)
H16: at (-0.493, 1.090, -1.399)
H17: at (1.658, -0.650, 1.512)

Bonds of each atom but hydrogen, with their lengths:
C1: C3 1.509, H5 1.088, O9 1.428, H13 1.090
C3: C1 1.509, H6 1.092, C8 1.503, H17 1.090
O4: H7 0.961, P11 1.587
C8: C3 1.503, O10 1.209, O15 1.337
O9: C1 1.428, P11 1.586
O10: C8 1.209
P11: O4 1.587, O9 1.586, O12 1.567, O14 1.451
O12: P11 1.567, H16 0.975
O14: P11 1.451
O15: H2 0.966, C8 1.337

Double bonds: C8=O10, P11=O14

SMILES: O=C(O)CCOP(=O)(O)O

Atoms in the order of the SMILES: O10, C8, O15, C3, C1, O9, P11, O14, O12, O4

---

H1: at (-1.294, 0.967, -0.477)
C2: at (-1.466, 2.520, -3.346)
C3: at (0.982, -0.493, 2.688)
H4: at (0.123, 0.923, 1.270)
O5: at (-0.128, -0.699, -0.889)
C6: at (2.356, -1.907, 4.110)
C7: at (1.895, -1.541, 2.851)
H8: at (-0.571, 3.136, -3.250)
C9: at (1.910, -1.200, 5.211)
H10: at (2.270, -2.066, 1.984)
H11: at (-3.430, 0.063, -2.438)
H12: at (0.606, -2.001, 0.446)
C13: at (0.335, -0.958, 0.354)
H14: at (-2.440, -1.341, -2.835)
C15: at (0.455, -0.100, 1.376)
Si16: at (-1.104, 0.729, -2.959)
H17: at (-1.831, 2.624, -4.369)
C18: at (-0.504, 0.653, -1.169)
C19: at (0.240, 0.066, -4.067)
C20: at (1.027, -0.144, 5.096)
C21: at (-2.648, -0.305, -3.103)
H22: at (1.154, 0.653, -3.976)
H23: at (-0.069, 0.085, -5.113)
H24: at (3.063, -2.713, 4.240)
H25: at (0.355, 1.314, -1.000)
H26: at (-0.128, 1.021, 3.726)
H27: at (0.475, -0.965, -3.801)
H28: at (-3.040, -0.292, -4.120)
C29: at (0.570, 0.202, 3.830)
H30: at (0.708, 0.389, 5.978)
H31: at (-2.228, 2.927, -2.680)
F32: at (2.361, -1.544, 6.431)

Bonds of each atom but hydrogen, with their lengths:
C2: H8 1.091, Si16 1.868, H17 1.091, H31 1.091
C3: C7 1.399, C15 1.467, C29 1.399
O5: C13 1.351, C18 1.431
C6: C7 1.390, C9 1.382, H24 1.080
C7: C3 1.399, C6 1.390, H10 1.081
C9: C6 1.382, C20 1.381, F32 1.345
C13: O5 1.351, H12 1.082, C15 1.340
C15: C3 1.467, H4 1.081, C13 1.340
Si16: C2 1.868, C18 1.889, C19 1.864, C21 1.864
C18: H1 1.096, O5 1.431, Si16 1.889, H25 1.097
C19: Si16 1.864, H22 1.090, H23 1.091, H27 1.090
C20: C9 1.381, C29 1.390, H30 1.079
C21: H11 1.090, H14 1.090, Si16 1.864, H28 1.090
C29: C3 1.399, C20 1.390, H26 1.081
F32: C9 1.345

Double bond: C13=C15
Aromatic bonds: C3:C7, C3:C29, C6:C7, C6:C9, C9:C20, C20:C29

SMILES: C[Si](C)(C)CO/C=C/c1ccc(F)cc1

Atoms in the order of the SMILES: C21, Si16, C2, C19, C18, O5, C13, C15, C3, C29, C20, C9, F32, C6, C7